Conformers of FCCOCc1cccs1, calculated (isolated molecules, atoms numbered as in the SMILES, hydrogens last, ±0.4 kJ/mol)

conformer,shape,energy above the lowest (kJ/mol)
1,F1-C2-C3-O4 71°; C2-C3-O4-C5 -173°; C3-O4-C5-C6 -63°; O4-C5-C6-C7 120°,0.00
2,F1-C2-C3-O4 -76°; C2-C3-O4-C5 76°; C3-O4-C5-C6 59°; O4-C5-C6-C7 -113°,0.51
3,F1-C2-C3-O4 -180°; C2-C3-O4-C5 -178°; C3-O4-C5-C6 -64°; O4-C5-C6-C7 119°,1.88
4,F1-C2-C3-O4 -71°; C2-C3-O4-C5 173°; C3-O4-C5-C6 66°; O4-C5-C6-C7 61°,3.10
5,F1-C2-C3-O4 -61°; C2-C3-O4-C5 -67°; C3-O4-C5-C6 -59°; O4-C5-C6-C7 123°,5.75